Relaxed molecules: computed positions (Å); atoms in the order of the SMILES, hydrogens last

## N#C[C@](N)(CC(N)=O)B(O)O

Positions:
N1 -0.496 2.405 2.399
C2 -0.192 1.626 1.597
C3 0.233 0.675 0.558
N4 1.561 0.990 0.032
C5 -0.765 0.710 -0.603
C6 -0.467 -0.522 -1.421
N7 -0.761 -0.499 -2.731
O8 -0.003 -1.512 -0.865
B9 0.201 -0.824 1.158
O10 1.415 -1.352 1.510
O11 -1.018 -1.232 1.638
H12 1.726 1.987 0.031
H13 2.273 0.553 0.601
H14 -0.669 1.625 -1.189
H15 -1.790 0.633 -0.236
H16 -1.054 0.346 -3.180
H17 -0.549 -1.307 -3.288
H18 1.380 -2.208 1.936
H19 -1.025 -2.093 2.054

## COC(=O)C[C@H](Cl)Br

C6 [C@H]: H14, Cl7, Br8 anticlockwise seen from C5

Positions:
C1 1.047 2.286 0.625
O2 0.338 1.403 -0.256
C3 0.340 0.124 0.130
O4 0.870 -0.280 1.133
C5 -0.360 -0.756 -0.876
C6 -0.962 -1.967 -0.202
Cl7 -1.470 -3.157 -1.406
Br8 -2.467 -1.439 0.903
H9 0.588 2.279 1.609
H10 0.974 3.267 0.171
H11 2.085 1.976 0.710
H12 0.393 -1.096 -1.590
H13 -1.114 -0.197 -1.423
H14 -0.262 -2.444 0.472

## C/N=C(\Br)COC(F)(F)F

N2=C3 Z: C1 and Br4 on the same side

Positions:
C1 -1.289 2.250 0.353
N2 -0.412 1.156 0.014
C3 0.121 0.398 0.835
Br4 -0.071 0.500 2.784
C5 1.043 -0.745 0.508
O6 1.272 -0.869 -0.888
C7 0.505 -1.773 -1.515
F8 0.734 -1.682 -2.809
F9 0.787 -3.024 -1.126
F10 -0.799 -1.596 -1.291
H11 -1.453 2.344 1.426
H12 -2.238 2.092 -0.153
H13 -0.855 3.168 -0.037
H14 2.010 -0.555 0.967
H15 0.642 -1.665 0.930